Electron affinities of radicals, computed (isolated molecules, 298.15 K, ±0.6 kcal/mol)

radical,anion,electron affinity (kcal/mol)
C=CC(SC=CB([O])O)c1ccc(C#N)cc1,C=CC(SC=CB([O-])O)c1ccc(C#N)cc1,75.5
C=CC(SC=CB([O])O)c1ccncc1,C=CC(SC=CB([O-])O)c1ccncc1,70.4
C=CC(SC=CC([O])=O)c1ccc(OC)cc1,C=CC(SC=CC(=O)[O-])c1ccc(OC)cc1,81.4
[CH2]C(=O)C(C=C)SC=CC(=O)OC,C=CC(SC=CC(=O)OC)C([CH2-])=O,56.4
C=C[C](SC=CC(=O)OC)S(C)(=O)=O,C=C[C-](SC=CC(=O)OC)S(C)(=O)=O,60.1
[CH2]S(=O)(=O)C(C=C)SC=CC(=O)OC,C=CC(SC=CC(=O)OC)S([CH2-])(=O)=O,61.7